Isomers of C8H12O5 (calculated, isolated molecules, 298.15 K, ±0.2 kcal/mol)

{"isomer": "CC(=O)O[C@@H](O)CC(=O)C[C@@H]1CO1", "relative_enthalpy_kcal_per_mol": 0.0}
{"isomer": "CC(=O)O[C@@H](O)CC(=O)C[C@H]1CO1", "relative_enthalpy_kcal_per_mol": 0.1}